# Conformers, calculated (isolated molecules, atoms numbered as in the SMILES, hydrogens last, ±0.1 kcal/mol)

## C[C@]1(Cc2nnns2)C[C@@H](OC(=O)c2cnccn2)CO1

conformer,shape,energy above the lowest (kcal/mol)
1,C1-C2-C3-C4 176°; C2-C3-C4-N5 117°; C9-C10-O11-C12 -169°; C10-O11-C12-O13 0°; O11-C12-C14-C15 178°,0.00
2,C1-C2-C3-C4 178°; C2-C3-C4-N5 104°; C9-C10-O11-C12 -172°; C10-O11-C12-O13 -3°; O11-C12-C14-C15 -24°,1.71
3,C1-C2-C3-C4 -69°; C2-C3-C4-N5 -79°; C9-C10-O11-C12 -75°; C10-O11-C12-O13 -8°; O11-C12-C14-C15 177°,1.93
4,C1-C2-C3-C4 62°; C2-C3-C4-N5 -137°; C9-C10-O11-C12 -81°; C10-O11-C12-O13 -3°; O11-C12-C14-C15 171°,2.03
5,C1-C2-C3-C4 176°; C2-C3-C4-N5 111°; C9-C10-O11-C12 -76°; C10-O11-C12-O13 0°; O11-C12-C14-C15 -1°,4.50

## CS(=O)(=O)[C@H]1CCCC[C@H]2NCNC[C@H]21

conformer,shape,energy above the lowest (kcal/mol)
1,C1-S2-C5-C6 48°; C9 on C10 equatorial; C5 on C15 axial; hydrogen bond N11-H···O4 2.30 Å; hydrogen bond N13-H···O3 2.10 Å,0.00
2,C1-S2-C5-C6 150°; C9 on C10 equatorial; C5 on C15 axial; hydrogen bond N11-H···O3 2.10 Å,0.85
3,C1-S2-C5-C6 71°; C9 on C10 axial; C5 on C15 equatorial,1.19
4,C1-S2-C5-C6 -52°; C9 on C10 axial; C5 on C15 equatorial,2.58
5,C1-S2-C5-C6 156°; C9 on C10 equatorial; C5 on C15 axial; hydrogen bond N11-H···O3 2.08 Å,2.84

## CS(=O)(=O)[C@H]1CCCC[C@H]2NCNC[C@@H]21

conformer,shape,energy above the lowest (kcal/mol)
1,C1-S2-C5-C6 52°; C9 on C10 equatorial; C5 on C15 equatorial,0.00
2,C1-S2-C5-C6 -70°; C9 on C10 equatorial; C5 on C15 equatorial,0.86
3,C1-S2-C5-C6 53°; C9 on C10 equatorial; C5 on C15 equatorial,0.90
4,C1-S2-C5-C6 169°; C9 on C10 equatorial; C5 on C15 equatorial,1.79
5,C1-S2-C5-C6 -85°; C9 on C10 equatorial; C5 on C15 equatorial,3.01